Distorted molecules: computed positions (Å) and forces (eV/Å, ±0.009); atoms in the order of the SMILES, hydrogens last

CC#CCC(=O)c1ccco1

Energy above the relaxed shape: 0.580 eV

19
positions, forces
C -2.505 -2.482 0.806 -0.028 0.054 -0.011
C -1.187 -2.117 0.298 -0.063 0.006 0.015
C -0.099 -1.818 -0.125 1.494 -0.349 -0.205
C 1.317 -1.516 -0.567 -6.582 6.988 -1.799
C 1.727 -0.214 0.201 0.623 -1.400 -0.086
O 2.612 -0.305 1.025 0.077 0.372 0.244
C 1.084 1.074 -0.065 -0.175 -0.284 -0.210
C 1.224 2.290 0.532 0.037 0.001 0.053
C 0.343 3.173 -0.154 0.007 -0.016 -0.009
C -0.261 2.426 -1.117 -0.015 -0.004 -0.018
O 0.175 1.148 -1.081 0.003 -0.007 -0.001
H -3.283 -1.892 0.325 -0.007 -0.003 0.003
H -2.712 -3.534 0.618 0.011 0.001 -0.010
H -2.564 -2.313 1.880 -0.002 0.003 -0.002
H 1.195 -1.172 -1.648 0.516 -0.818 1.084
H 1.952 -2.220 -0.430 4.096 -4.537 0.942
H 1.878 2.506 1.358 -0.005 -0.005 -0.007
H 0.178 4.218 0.036 0.005 -0.003 0.006
H -0.989 2.652 -1.873 0.007 0.002 0.009

C[S@@](=O)[C@H]1C=CCC[C@@H]1Br

Energy above the relaxed shape: 1.510 eV

21
positions, forces
C -1.883 1.031 2.127 -0.458 -4.932 -5.085
S -0.154 0.374 1.874 -1.747 -2.449 1.746
O -0.060 -0.818 2.867 0.168 2.146 -1.563
C -0.547 -0.458 0.199 -1.373 -0.689 2.975
C -0.827 0.595 -0.758 5.162 -1.761 -1.997
C 0.127 0.860 -1.713 -3.077 1.498 0.772
C 1.490 0.317 -1.753 -1.660 -0.275 -3.791
C 1.811 -0.466 -0.589 0.957 -0.488 2.970
C 0.629 -1.313 -0.012 2.598 -0.249 -1.237
Br 0.246 -2.655 -1.361 -0.335 -0.483 -0.240
H -2.133 1.675 1.328 -0.030 1.049 -0.696
H -2.679 0.171 2.061 1.845 1.210 0.251
H -1.937 1.440 2.999 -0.135 2.626 5.266
H -1.411 -1.131 0.487 0.675 0.963 -0.391
H -1.769 0.881 -0.872 -3.707 1.616 -0.381
H -0.240 1.598 -2.458 0.788 -0.604 0.220
H 2.120 1.129 -2.034 1.043 0.537 0.415
H 1.509 -0.305 -2.714 0.029 0.386 1.106
H 2.733 -1.018 -0.759 -0.240 -0.476 0.182
H 2.059 0.239 0.227 -0.016 -0.188 -0.104
H 0.961 -1.892 0.871 -0.486 0.564 -0.415